# Electron affinities of radicals, calculated (isolated molecules, 298.15 K, from a machine-learned potential, ±0.5 kcal/mol)

| radical | anion | electron affinity (kcal/mol) |
| --- | --- | --- |
| N#C[CH]OC(=O)C(N)C=O | N#C[CH-]OC(=O)C(N)C=O | 50.0 |
| N#CCOC(=O)[C](N)C=O | N#CCOC(=O)[C-](N)C=O | 53.8 |
| N#CCOC(=O)C([NH])C=O | N#CCOC(=O)C([NH-])C=O | 51.0 |